**Enthalpies of homolysis (computed, isolated molecules, 298.15 K, machine-learned potential, ±2 kJ/mol)**

**O=C(CS)OCc1ccc(Cl)cc1**

bond: radicals formed | enthalpy of homolysis (kJ/mol)
- C-S: [CH2]C(=O)OCc1ccc(Cl)cc1 + sulfanyl radical, [SH] | 289.5
- C-O: [O]C(=O)CS + [CH2]c1ccc(Cl)cc1 | 319.9
- C-H: O=C([CH]S)OCc1ccc(Cl)cc1 + hydrogen atom, [H] | 351.6
- C-C: O=[C]OCc1ccc(Cl)cc1 + [CH2]S | 357.5
- C-H: O=C(CS)O[CH]c1ccc(Cl)cc1 + hydrogen atom, [H] | 363.0
- S-H: O=C(C[S])OCc1ccc(Cl)cc1 + hydrogen atom, [H] | 366.8
- C-Cl: O=C(CS)OCc1cc[c]cc1 + chlorine atom, [Cl] | 405.4
- C-O: O=[C]CS + [O]Cc1ccc(Cl)cc1 | 415.5
- C-C: [CH2]OC(=O)CS + Clc1cc[c]cc1 | 430.3
- C-H: O=C(CS)OCc1[c]cc(Cl)cc1 + hydrogen atom, [H] | 472.6
- C-H: O=C(CS)OCc1c[c]c(Cl)cc1 + hydrogen atom, [H] | 479.4

**Oc1ccc(S)cn1**

- S-H: Oc1ccc([S])cn1 + hydrogen atom, [H] | 328.4
- C-S: Oc1cc[c]cn1 + sulfanyl radical, [SH] | 371.3
- O-H: [O]c1ccc(S)cn1 + hydrogen atom, [H] | 387.1
- C-H: Oc1ccc(S)[c]n1 + hydrogen atom, [H] | 455.8
- C-H: Oc1c[c]c(S)cn1 + hydrogen atom, [H] | 473.8
- C-H: Oc1[c]cc(S)cn1 + hydrogen atom, [H] | 479.6
- C-O: hydroxyl radical, [OH] + Sc1cc[c]nc1 | 482.1

**CC(=O)C1CC(=O)N(N(C)C)C1**

- C-N: C[N]N1CC(C(C)=O)CC1=O + methyl radical, [CH3] | 282.7
- N-N: CC(=O)C1C[N]C(=O)C1 + C[N]C | 290.0
- C-C: acetyl radical, C[C]=O + CN(C)N1C[CH]CC1=O | 337.1
- C-C: methyl radical, [CH3] + CN(C)N1CC([C]=O)CC1=O | 356.4
- C-H: CC(=O)[C]1CC(=O)N(N(C)C)C1 + hydrogen atom, [H] | 367.8
- C-H: CC(=O)C1[CH]N(N(C)C)C(=O)C1 + hydrogen atom, [H] | 386.1
- C-H: CC(=O)C1[CH]C(=O)N(N(C)C)C1 + hydrogen atom, [H] | 397.4
- C-H: [CH2]N(C)N1CC(C(C)=O)CC1=O + hydrogen atom, [H] | 399.9
- C-H: [CH2]C(=O)C1CC(=O)N(N(C)C)C1 + hydrogen atom, [H] | 402.2

**Cc1ccnc2cc(S)nc(S(C)(=O)=O)c12**

- C-S: Cc1ccnc2cc(S)n[c]c12 + C[S](=O)=O | 287.5
- C-S: Cc1ccnc2cc(S)nc([S](=O)=O)c12 + methyl radical, [CH3] | 304.2
- S-H: Cc1ccnc2cc([S])nc(S(C)(=O)=O)c12 + hydrogen atom, [H] | 351.7
- C-S: Cc1ccnc2c[c]nc(S(C)(=O)=O)c12 + sulfanyl radical, [SH] | 361.5
- C-H: [CH2]c1ccnc2cc(S)nc(S(C)(=O)=O)c12 + hydrogen atom, [H] | 377.3
- C-C: methyl radical, [CH3] + CS(=O)(=O)c1nc(S)cc2ncc[c]c12 | 421.9
- C-H: [CH2]S(=O)(=O)c1nc(S)cc2nccc(C)c12 + hydrogen atom, [H] | 435.9
- C-H: Cc1c[c]nc2cc(S)nc(S(C)(=O)=O)c12 + hydrogen atom, [H] | 446.4
- C-H: Cc1[c]cnc2cc(S)nc(S(C)(=O)=O)c12 + hydrogen atom, [H] | 474.7
- C-H: Cc1ccnc2[c]c(S)nc(S(C)(=O)=O)c12 + hydrogen atom, [H] | 484.7